Calculated deprotonation enthalpies (gas phase, 298.15 K, from a machine-learned potential, ±0.5 kcal/mol)

**CC(C)(C)c1ccccc1SCC=O**

| ion formed | atom | deprotonation enthalpy (kcal/mol) |
| --- | --- | --- |
| CC(C)(C)c1ccccc1S[CH-]C=O | C | 344.7 |

**Nc1cnc(O)cn1**

| ion formed | atom | deprotonation enthalpy (kcal/mol) |
| --- | --- | --- |
| Nc1cnc([O-])cn1 | O | 345.6 |
| [NH-]c1cnc(O)cn1 | N | 359.0 |

**CCNC(=O)c1cccc(S)c1**

| ion formed | atom | deprotonation enthalpy (kcal/mol) |
| --- | --- | --- |
| CCNC(=O)c1cccc([S-])c1 | S | 333.8 |
| CC[N-]C(=O)c1cccc(S)c1 | N | 349.9 |